Reaction thermochemistry (computed, isolated molecules, 298.15 K, ±0.019 to 0.04 eV)

{"reaction": "CC#CBC[SiH3] + ClCl = [SiH3]CBC#CCCl + Cl", "delta_h_ev": -1.031, "gibbs_energy_of_reaction_ev": -0.995}
{"reaction": "CC#CBC[SiH3] + C = C#CBC[SiH3] + CC", "delta_h_ev": 0.364, "gibbs_energy_of_reaction_ev": 0.368}
{"reaction": "CC#CBC[SiH3] + ClCl = CC#CBC([SiH3])Cl + Cl", "delta_h_ev": -1.063, "gibbs_energy_of_reaction_ev": -1.035}
{"reaction": "CC#CBC[SiH3] + [H][H] = CC=CBC[SiH3]", "delta_h_ev": -1.462, "gibbs_energy_of_reaction_ev": -1.044}
{"reaction": "CP(C)(=O)CC(=O)CCO = C=CC(=O)CP(C)(C)=O + O", "delta_h_ev": 0.561, "gibbs_energy_of_reaction_ev": 0.044}
{"reaction": "CP(C)(=O)CC(=O)CCO + C = CC(=O)CCO + CP(C)(C)=O", "delta_h_ev": 0.220, "gibbs_energy_of_reaction_ev": 0.083}
{"reaction": "CP(C)(=O)CC(=O)CCO + ClCl = CP(C)(=O)CC(=O)CC(O)Cl + Cl", "delta_h_ev": -1.440, "gibbs_energy_of_reaction_ev": -1.398}
{"reaction": "CP(C)(=O)CC(=O)CCO + NO = CP(C)(=O)CC(CCO)=NO + O", "delta_h_ev": -0.448, "gibbs_energy_of_reaction_ev": -0.368}
{"reaction": "CC(C)(C)c1ncnc2ncncc12 + O[N+](=O)[O-] = CC(C)(C)c1nc([N+](=O)[O-])nc2ncncc12 + O", "delta_h_ev": -1.075, "gibbs_energy_of_reaction_ev": -1.023}
{"reaction": "CC(C)(C)c1ncnc2ncncc12 + ClCl = CC(C)(CCl)c1ncnc2ncncc12 + Cl", "delta_h_ev": -1.206, "gibbs_energy_of_reaction_ev": -1.178}
{"reaction": "CC(C)(C)c1ncnc2ncncc12 + O[N+](=O)[O-] = CC(C)(C)c1ncnc2ncnc([N+](=O)[O-])c12 + O", "delta_h_ev": -0.726, "gibbs_energy_of_reaction_ev": -0.637}
{"reaction": "CC(C)(C)c1ncnc2ncncc12 + ClCl = CC(C)(C)c1nc(Cl)nc2ncncc12 + Cl", "delta_h_ev": -1.311, "gibbs_energy_of_reaction_ev": -1.285}
{"reaction": "Cc1ccc(CN=CC2CC2)cc1 + ClCl = ClCc1ccc(CN=CC2CC2)cc1 + Cl", "delta_h_ev": -1.185, "gibbs_energy_of_reaction_ev": -1.137}
{"reaction": "Cc1ccc(CN=CC2CC2)cc1 + ClCl = Cc1ccc(CN=CC2CC2)cc1Cl + Cl", "delta_h_ev": -1.330, "gibbs_energy_of_reaction_ev": -1.273}
{"reaction": "Cc1ccc(CN=CC2CC2)cc1 + C = CN=CC1CC1 + Cc1ccc(C)cc1", "delta_h_ev": 0.143, "gibbs_energy_of_reaction_ev": 0.026}
{"reaction": "Cc1ccc(CN=CC2CC2)cc1 + [H][H] = Cc1ccc(CN=CC(C)C)cc1", "delta_h_ev": -1.574, "gibbs_energy_of_reaction_ev": -1.227}